A relaxed molecule: computed positions (Å); atoms in the order of the SMILES, hydrogens last

Positions:
C1 -2.268 -1.232 0.365
N2 -1.388 -0.368 -0.400
C3 -0.703 0.530 0.185
C4 -0.681 0.783 1.682
O5 -0.060 -0.285 2.373
C6 0.229 1.360 -0.677
C7 1.029 0.496 -1.635
C8 1.940 -0.445 -0.902
O9 2.033 -0.552 0.299
O10 2.681 -1.186 -1.742
H11 -2.454 -0.912 1.390
H12 -1.822 -2.226 0.401
H13 -3.213 -1.316 -0.168
H14 -1.693 0.865 2.077
H15 -0.170 1.728 1.882
H16 0.768 -0.468 1.916
H17 0.907 1.932 -0.043
H18 -0.361 2.075 -1.251
H19 1.639 1.093 -2.312
H20 0.360 -0.109 -2.248
H21 3.227 -1.764 -1.193

Bonds of each atom but hydrogen, with their lengths:
C1: N2 1.451, H11 1.090, H12 1.090, H13 1.088
N2: C1 1.451, C3 1.272
C3: N2 1.272, C4 1.518, C6 1.517
C4: C3 1.518, O5 1.416, H14 1.089, H15 1.093
O5: C4 1.416, H16 0.963
C6: C3 1.517, C7 1.518, H17 1.090, H18 1.090
C7: C6 1.518, C8 1.501, H19 1.089, H20 1.091
C8: C7 1.501, O9 1.209, O10 1.343
O9: C8 1.209
O10: C8 1.343, H21 0.966

Double bonds: N2=C3, C8=O9

N2=C3 Z: C1 and C4 on the same side

SMILES: C/N=C(\CO)CCC(=O)O